Computed bonds broken and formed (isolated molecules, 298.15 K, bond dissociation enthalpies in kJ/mol, from a machine-learned potential, ±2 kJ/mol)

CN(CS)C(=O)CCN + methane, C → CCS + CNC(=O)CCN
Broken: C-N in CN(CS)C(=O)CCN 357.7, C-H in methane, C 438.0
Formed: C-C in CCS 350.0, N-H in CNC(=O)CCN 452.7
ΔH = 795.7 - 802.7 = -7.0 kJ/mol

CN(CS)C(=O)CF + hydrogen, [H][H] → O=C(CF)NCS + methane, C
Broken: N-C in CN(CS)C(=O)CF 379.8, H-H in hydrogen, [H][H] 435.4
Formed: N-H in O=C(CF)NCS 466.8, C-H in methane, C 438.0
ΔH = 815.2 - 904.8 = -89.6 kJ/mol

COCN(C)C(=O)CN + hydrogen peroxide, OO → COCN(C)C(=O)CO + hydroxylamine, NO
Broken: C-N in COCN(C)C(=O)CN 345.0, O-O in hydrogen peroxide, OO 209.5
Formed: C-O in COCN(C)C(=O)CO 389.1, N-O in hydroxylamine, NO 265.9
ΔH = 554.5 - 655.0 = -100.5 kJ/mol